Isomers, calculated (gas phase, 298.15 K)

**C12H15NO2 (±0.2 kcal/mol)**

isomer: enthalpy above the lowest of these (kcal/mol)
CN(/C=C/c1ccccc1)CCC(=O)O: 0.0
CN(/C=C\c1ccccc1)CCC(=O)O: 4.4

**C8H17N (±0.19 kcal/mol)**

CC(C)/C=C/CN(C)C: 0.0
CC(C)/C=C\CN(C)C: 1.4

**C10H13ClOS (±0.2 kcal/mol)**

C[S@](=O)[C@H](Cl)CCc1ccccc1: 0.0
C[S@](=O)[C@@H](Cl)CCc1ccccc1: 0.9

**C7H10N3P (±0.2 kcal/mol)**

CP(C)/C=C/c1ccnnn1: 0.0
CP(C)/C=C\c1ccnnn1: 1.7

**C7H10N2O2 (±0.5 kcal/mol)**

C=C(/C=C\NC(C)=O)C(N)=O: 0.0
CC(=O)NC#CCNC(C)=O: 29.5
NCC/C(=N/O)c1ccco1: 56.4

**C4H7NO3S2 (±0.5 kcal/mol)**

NC(=O)CSSCC(=O)O: 0.0
C[S@](=O)CC(=O)O/N=C\S: 78.4
CC(=O)CSSC[N+](=O)[O-]: 89.7

**C9H12O (±0.5 kcal/mol)**

C[C@H]1CCc2ccoc2C1: 0.0
CCc1ccccc1OC: 1.0
C#CC/C=C/OCC(=C)C: 69.6
C#CC[C@H](C=C)OCC=C: 74.0
C#CC[C@H]1C=C(COC)C1: 81.4

**C12H18BrN3OSi (±0.3 kcal/mol)**

C=Cc1cccc([Si@](C)(CBr)C/C=N\O)c1NN: 0.0
C=Cc1cccc([Si@](C)(CBr)C/C=N/O)c1NN: 1.7